Conformers, computed (gas phase, atoms numbered as in the SMILES, hydrogens last, from a machine-learned potential, ±0.4 kJ/mol)

**COC[C@H]1C[C@@H]2CCC[C@H]1C2**

conformer: shape | energy above the lowest (kJ/mol)
1: C1-O2-C3-C4 -180°; O2-C3-C4-C5 62°; C5 on C6 axial; C4 on C10 axial | 0.0
2: C1-O2-C3-C4 180°; O2-C3-C4-C5 -62°; C5 on C6 axial; C4 on C10 axial | 0.6
3: C1-O2-C3-C4 -75°; O2-C3-C4-C5 -178°; C5 on C6 axial; C4 on C10 axial | 2.7
4: C1-O2-C3-C4 69°; O2-C3-C4-C5 152°; C5 on C6 axial; C4 on C10 axial | 11.1
5: C1-O2-C3-C4 -119°; O2-C3-C4-C5 -56°; C5 on C6 axial; C4 on C10 axial | 11.3

**CP(C)[C@H]1C[C@@H]2CCC[C@H]1C2**

1: C1-P2-C4-C5 68°; C5 on C6 axial; C4 on C10 axial | 0.0
2: C1-P2-C4-C5 179°; C5 on C6 axial; C4 on C10 axial | 6.4
3: C1-P2-C4-C5 68° | 23.2
4: C1-P2-C4-C5 -178° | 27.7

**CS[C@H]1C[C@H]2CCC[C@@H]1C2**

1: C1-S2-C3-C4 175°; C4 on C5 axial; C3 on C9 axial | 0.0
2: C1-S2-C3-C4 68°; C4 on C5 axial; C3 on C9 axial | 1.5
3: C1-S2-C3-C4 -49°; C4 on C5 axial; C3 on C9 axial | 15.8
4: C1-S2-C3-C4 -178° | 23.0
5: C1-S2-C3-C4 69° | 26.6

**CS[C@H]1C[C@@H]2CCC[C@H]1C2**

1: C1-S2-C3-C4 171°; C4 on C5 axial; C3 on C9 axial | 0.0
2: C1-S2-C3-C4 -68°; C4 on C5 axial; C3 on C9 axial | 7.2
3: C1-S2-C3-C4 171° | 23.6
4: C1-S2-C3-C4 62° | 26.5
5: C1-S2-C3-C4 -66° | 29.0

**Cc1ccc([C@H]2C[C@@H]3CCC[C@H]2C3)cc1**

1: C4-C5-C6-C7 -45°; C7 on C8 axial; C6 on C12 axial | 0.0
2: C4-C5-C6-C7 85°; C7 on C8 axial; C6 on C12 axial | 1.2
3: C4-C5-C6-C7 34°; C7 on C8 axial; C6 on C12 axial | 7.7
4: C4-C5-C6-C7 115° | 22.4
5: C4-C5-C6-C7 17° | 28.5

**FC(F)(F)[C@H]1C[C@H]2CCC[C@@H]1C2**

1: F1-C2-C5-C6 -178°; C6 on C7 axial; C5 on C11 axial | 0.0
2: F1-C2-C5-C6 -50° | 22.2